## Tautomeric equilibria, calculated (isolated molecules, 298.15 K, from a machine-learned potential, ±0.6 kcal/mol)

| tautomer A | tautomer B | ΔH (A to B) (kcal/mol) | ΔG (A to B) (kcal/mol) |
| --- | --- | --- | --- |
| O=C(O)C(C(=O)O)=C1C=CNC=C1 | O=C(O)C(C(=O)O)c1ccncc1 | -5.8 | -6.9 |
| O=C(O)C(=C(O)O)c1ccncc1 | O=C(O)C(C(=O)O)c1ccncc1 | -4.4 | -5.7 |
| CN(C)C=C(O)C=CCCl | CN(C)CC(=O)C=CCCl | -5.9 | -5.8 |
| COC1=C(O)OC(C(F)(F)F)C1 | COC1CC(C(F)(F)F)OC1=O | -25.5 | -25.0 |
| CNC(O)=CN=[N+]=[N-] | CNC(=O)CN=[N+]=[N-] | -20.9 | -21.8 |
| O=C(O)C1CCC(=[N+]([O-])O)CC1 | O=C(O)C1CCC([N+](=O)[O-])CC1 | -12.2 | -12.2 |
| O=[N+]([O-])C1CCC(=C(O)O)CC1 | O=C(O)C1CCC([N+](=O)[O-])CC1 | -25.4 | -24.9 |
| [O-][N+](O)=C1CCC(=C(O)O)CC1 | O=C(O)C1CCC([N+](=O)[O-])CC1 | -37.4 | -36.8 |
| CC(O)=CC=Cc1cccc(C2CC2)c1 | CC(=O)CC=Cc1cccc(C2CC2)c1 | -3.9 | -4.4 |
| CC(=O)C=CCc1cccc(C2CC2)c1 | CC(=O)CC=Cc1cccc(C2CC2)c1 | -0.2 | -0.7 |
| C=C(O)C=CCc1cccc(C2CC2)c1 | CC(=O)CC=Cc1cccc(C2CC2)c1 | -9.6 | -10.7 |
| C=C(O)CC=Cc1cccc(C2CC2)c1 | CC(=O)CC=Cc1cccc(C2CC2)c1 | -10.4 | -11.2 |
| COCC=CC(O)=CC(=O)O | COCC=CC(=O)CC(=O)O | 3.3 | 2.2 |
| NCC=NC(O)=Cc1cccs1 | NCC=NC(=O)Cc1cccs1 | -9.0 | -9.5 |
| CC1=CC(=Cc2ccccc2)NC=C1 | Cc1ccnc(Cc2ccccc2)c1 | -17.0 | -17.5 |
| C=C(O)OC(CC1CC1)C(O)=NCBr | CC(=O)OC(CC1CC1)C(=O)NCBr | -40.5 | -41.2 |
| CC(=O)OC(CC1CC1)C(O)=NCBr | CC(=O)OC(CC1CC1)C(=O)NCBr | -13.8 | -14.2 |
| CC(=O)OC(CC1CC1)=C(O)NCBr | CC(=O)OC(CC1CC1)C(=O)NCBr | -25.9 | -25.8 |
| C=C(O)OC(CC1CC1)=C(O)NCBr | CC(=O)OC(CC1CC1)C(=O)NCBr | -49.9 | -50.3 |
| OC(=CCl)OCF | O=C(CCl)OCF | -21.2 | -21.5 |
| CS(=O)(=O)C(N)C=CO | CS(=O)(=O)C(N)CC=O | -5.3 | -6.0 |